Electron affinities of radicals (computed, isolated molecules, 298.15 K, ±0.6 kcal/mol)

radical	anion	electron affinity (kcal/mol)
[NH]C(=O)c1ccnc(Cc2ccccc2)n1	[NH-]C(=O)c1ccnc(Cc2ccccc2)n1	75.7
[NH]C(=O)c1ccnc([N+](=O)[O-])n1	[NH-]C(=O)c1ccnc([N+](=O)[O-])n1	87.0